Computed heats of reaction (gas phase, 298.15 K, from a machine-learned potential, ±2 kJ/mol)

{"reaction": "C#Cc1cscc1C + hydrogen, [H][H] = C=Cc1cscc1C", "reaction_enthalpy_kj_per_mol": -164.4, "gibbs_energy_of_reaction_kj_per_mol": -125.7}
{"reaction": "C#Cc1cscc1C + chlorine, ClCl = C#Cc1c(C)csc1Cl + hydrogen chloride, Cl", "reaction_enthalpy_kj_per_mol": -105.8, "gibbs_energy_of_reaction_kj_per_mol": -104.0}
{"reaction": "C#Cc1cscc1C + methane, C = acetylene, C#C + Cc1cscc1C", "reaction_enthalpy_kj_per_mol": 35.3, "gibbs_energy_of_reaction_kj_per_mol": 36.5}